Calculated bond dissociation enthalpy by substituent (gas phase, 298.15 K, from a machine-learned potential, ±0.5 kcal/mol)

{"substituent": "trimethylsilyl", "molecule": "C[Si](C)(C)CC(C=O)CC#N", "product": "C[Si](C)(C)C[C](C=O)CC#N + [H]", "bond_dissociation_enthalpy_kcal_per_mol": 83.1}
{"substituent": "dihydroxyboryl", "molecule": "N#CCC(C=O)CB(O)O", "product": "N#CC[C](C=O)CB(O)O + [H]", "bond_dissociation_enthalpy_kcal_per_mol": 85.2}
{"substituent": "H", "molecule": "CC(C=O)CC#N", "product": "C[C](C=O)CC#N + [H]", "bond_dissociation_enthalpy_kcal_per_mol": 88.2}
{"substituent": "phenyl", "molecule": "N#CCC(C=O)Cc1ccccc1", "product": "N#CC[C](C=O)Cc1ccccc1 + [H]", "bond_dissociation_enthalpy_kcal_per_mol": 88.4}
{"substituent": "cyclopropyl", "molecule": "N#CCC(C=O)CC1CC1", "product": "N#CC[C](C=O)CC1CC1 + [H]", "bond_dissociation_enthalpy_kcal_per_mol": 88.6}
{"substituent": "4-(trifluoromethyl)phenyl", "molecule": "N#CCC(C=O)Cc1ccc(C(F)(F)F)cc1", "product": "N#CC[C](C=O)Cc1ccc(C(F)(F)F)cc1 + [H]", "bond_dissociation_enthalpy_kcal_per_mol": 88.6}
{"substituent": "trifluoromethoxy", "molecule": "N#CCC(C=O)COC(F)(F)F", "product": "N#CC[C](C=O)COC(F)(F)F + [H]", "bond_dissociation_enthalpy_kcal_per_mol": 91.7}

{"substituent": "acetyl", "molecule": "CCCOC(=O)OCC(C)=O", "product": "CCCO[C]=O + CC(=O)C[O]", "bond_dissociation_enthalpy_kcal_per_mol": 101.2}
{"substituent": "4-pyridyl", "molecule": "CCCOC(=O)OCc1ccncc1", "product": "CCCO[C]=O + [O]Cc1ccncc1", "bond_dissociation_enthalpy_kcal_per_mol": 101.6}
{"substituent": "propynyl", "molecule": "CC#CCOC(=O)OCCC", "product": "CC#CC[O] + CCCO[C]=O", "bond_dissociation_enthalpy_kcal_per_mol": 101.8}
{"substituent": "isopropenyl", "molecule": "C=C(C)COC(=O)OCCC", "product": "C=C(C)C[O] + CCCO[C]=O", "bond_dissociation_enthalpy_kcal_per_mol": 101.9}
{"substituent": "ethyl", "molecule": "CCCOC(=O)OCCC", "product": "CCC[O] + CCCO[C]=O", "bond_dissociation_enthalpy_kcal_per_mol": 102.1}
{"substituent": "H", "molecule": "CCCOC(=O)OC", "product": "CCCO[C]=O + C[O]", "bond_dissociation_enthalpy_kcal_per_mol": 102.2}
{"substituent": "acetamido", "molecule": "CCCOC(=O)OCNC(C)=O", "product": "CCCO[C]=O + CC(=O)NC[O]", "bond_dissociation_enthalpy_kcal_per_mol": 102.9}

{"substituent": "H", "molecule": "CC(=O)Nc1cccc(C(=O)O)c1", "product": "CC([NH])=O + O=C(O)c1c[c]ccc1", "bond_dissociation_enthalpy_kcal_per_mol": 110.3}
{"substituent": "methyl", "molecule": "CCC(=O)Nc1cccc(C(=O)O)c1", "product": "CCC([NH])=O + O=C(O)c1c[c]ccc1", "bond_dissociation_enthalpy_kcal_per_mol": 110.3}
{"substituent": "tert-butyl", "molecule": "CC(C)(C)CC(=O)Nc1cccc(C(=O)O)c1", "product": "CC(C)(C)CC([NH])=O + O=C(O)c1c[c]ccc1", "bond_dissociation_enthalpy_kcal_per_mol": 110.9}
{"substituent": "mercapto", "molecule": "O=C(CS)Nc1cccc(C(=O)O)c1", "product": "[NH]C(=O)CS + O=C(O)c1c[c]ccc1", "bond_dissociation_enthalpy_kcal_per_mol": 112.5}
{"substituent": "vinyl", "molecule": "C=CCC(=O)Nc1cccc(C(=O)O)c1", "product": "C=CCC([NH])=O + O=C(O)c1c[c]ccc1", "bond_dissociation_enthalpy_kcal_per_mol": 112.5}
{"substituent": "formyl", "molecule": "O=CCC(=O)Nc1cccc(C(=O)O)c1", "product": "[NH]C(=O)CC=O + O=C(O)c1c[c]ccc1", "bond_dissociation_enthalpy_kcal_per_mol": 113.0}
{"substituent": "aminomethyl", "molecule": "NCCC(=O)Nc1cccc(C(=O)O)c1", "product": "[NH]C(=O)CCN + O=C(O)c1c[c]ccc1", "bond_dissociation_enthalpy_kcal_per_mol": 113.0}
{"substituent": "amino", "molecule": "NCC(=O)Nc1cccc(C(=O)O)c1", "product": "[NH]C(=O)CN + O=C(O)c1c[c]ccc1", "bond_dissociation_enthalpy_kcal_per_mol": 113.1}
{"substituent": "methylsulfonyl", "molecule": "CS(=O)(=O)CC(=O)Nc1cccc(C(=O)O)c1", "product": "CS(=O)(=O)CC([NH])=O + O=C(O)c1c[c]ccc1", "bond_dissociation_enthalpy_kcal_per_mol": 113.3}
{"substituent": "carboxy", "molecule": "O=C(O)CC(=O)Nc1cccc(C(=O)O)c1", "product": "[NH]C(=O)CC(=O)O + O=C(O)c1c[c]ccc1", "bond_dissociation_enthalpy_kcal_per_mol": 113.3}
{"substituent": "methoxycarbonyl", "molecule": "COC(=O)CC(=O)Nc1cccc(C(=O)O)c1", "product": "COC(=O)CC([NH])=O + O=C(O)c1c[c]ccc1", "bond_dissociation_enthalpy_kcal_per_mol": 113.4}
{"substituent": "chloro", "molecule": "O=C(CCl)Nc1cccc(C(=O)O)c1", "product": "[NH]C(=O)CCl + O=C(O)c1c[c]ccc1", "bond_dissociation_enthalpy_kcal_per_mol": 113.5}